Deprotonation enthalpies of CS(=O)(=O)CO[N+](=O)[O-] (calculated, isolated molecules, 298.15 K, from a machine-learned potential, ±0.5 kcal/mol)

ion formed: atom; deprotonation enthalpy (kcal/mol)
[CH2-]S(=O)(=O)CO[N+](=O)[O-]: C; 354.4